Enthalpies of isomers, computed (gas phase, 298.15 K):

C6H11O3PS (±2 kJ/mol)

isomer,relative enthalpy (kJ/mol)
CP(C)CC(=O)OC(=O)CS,0.0
CP(C)CC(=S)OCC(=O)O,20.7

C12H12O4 (±1.1 kJ/mol)

isomer,relative enthalpy (kJ/mol)
CC(=O)O[C@@H]1C[C@@H](c2ccccc2)C(=O)O1,0.0
CC(=O)O[C@@H]1C[C@H](c2ccccc2)C(=O)O1,3.5

C10H14N2O2 (±1 kJ/mol)

isomer,relative enthalpy (kJ/mol)
CN(C)C/C(=N/O)Oc1ccccc1,0.0
CN(C)C/C(=N\O)Oc1ccccc1,3.9